Conformers (calculated, isolated molecules, atoms numbered as in the SMILES, hydrogens last, ±0.4 kJ/mol):

**CSCN(C)C(=O)C[N+](=O)[O-]**

| conformer | shape | relative energy (kJ/mol) |
| --- | --- | --- |
| 1 | C1-S2-C3-N4 -66°; S2-C3-N4-C5 -65°; C3-N4-C6-O7 7°; N4-C6-C8-N9 64°; C6-C8-N9-O10 -151° | 0.00 |
| 2 | C1-S2-C3-N4 -68°; S2-C3-N4-C5 -75°; C3-N4-C6-O7 -7°; N4-C6-C8-N9 -57°; C6-C8-N9-O10 145° | 2.90 |
| 3 | C1-S2-C3-N4 64°; S2-C3-N4-C5 68°; C3-N4-C6-O7 0°; N4-C6-C8-N9 -94°; C6-C8-N9-O10 -154° | 3.34 |
| 4 | C1-S2-C3-N4 70°; S2-C3-N4-C5 70°; C3-N4-C6-O7 -3°; N4-C6-C8-N9 -178°; C6-C8-N9-O10 -92° | 6.46 |
| 5 | C1-S2-C3-N4 -64°; S2-C3-N4-C5 -64°; C3-N4-C6-O7 -170°; N4-C6-C8-N9 179°; C6-C8-N9-O10 -91° | 11.02 |

**CN(CC(F)(F)F)c1ncco1**

| conformer | shape | relative energy (kJ/mol) |
| --- | --- | --- |
| 1 | C1-N2-C3-C4 -71°; N2-C3-C4-F5 65°; C1-N2-C8-N9 -7° | 0.00 |
| 2 | C1-N2-C3-C4 -94°; N2-C3-C4-F5 -60°; C1-N2-C8-N9 -162° | 1.17 |
| 3 | C1-N2-C3-C4 -95°; N2-C3-C4-F5 58°; C1-N2-C8-N9 8° | 2.23 |

**FC1CCOCC1**

| conformer | shape | relative energy (kJ/mol) |
| --- | --- | --- |
| 1 | F1 on C2 equatorial | 0.00 |
| 2 | differs in other angles | 25.80 |

**CC(=O)[C@H](c1cc(C(F)F)[nH]n1)N(C)C**

| conformer | shape | relative energy (kJ/mol) |
| --- | --- | --- |
| 1 | C1-C2-C4-C5 -155°; C2-C4-C5-C6 -42°; C6-C7-C8-F9 138°; C2-C4-N13-C14 73° | 0.00 |
| 2 | C1-C2-C4-C5 -159°; C2-C4-C5-C6 -44°; C6-C7-C8-F9 -86°; C2-C4-N13-C14 -164° | 0.24 |
| 3 | C1-C2-C4-C5 -82°; C2-C4-C5-C6 -70°; C6-C7-C8-F9 -100°; C2-C4-N13-C14 -60° | 1.28 |
| 4 | C1-C2-C4-C5 31°; C2-C4-C5-C6 -145°; C6-C7-C8-F9 84°; C2-C4-N13-C14 -72° | 8.47 |